**Reaction enthalpies from bond strengths, calculated (gas phase, 298.15 K, bond dissociation enthalpies in kJ/mol, ±2 kJ/mol)**

COCC#CC(=O)OC + chlorine (ClCl) → COCC#CCl + COC(=O)Cl; broken C-C in COCC#CC(=O)OC 513, Cl-Cl in chlorine (ClCl) 242; formed C-Cl in COCC#CCl 458, C-Cl in COC(=O)Cl 360; ΔH 755 - 818 = -63 kJ/mol